Computed bonds broken and formed (gas phase, 298.15 K, bond dissociation enthalpies in kcal/mol, from a machine-learned potential, ±0.4 kcal/mol):

C=CCC(=O)F + hydrogen bromide, Br -> C=CCC(=O)Br + hydrogen fluoride, F
Broken: C-F in C=CCC(=O)F 121.3, Br-H in hydrogen bromide, Br 87.2
Formed: C-Br in C=CCC(=O)Br 69.4, F-H in hydrogen fluoride, F 136.3
ΔH = 208.5 - 205.7 = 2.8 kcal/mol

CCCC(=O)F + chloromethane, CCl -> methane, C + CC(Cl)CC(=O)F
Broken: H-C in CCCC(=O)F 99.6, C-Cl in chloromethane, CCl 83.6
Formed: H-C in methane, C 104.7, C-Cl in CC(Cl)CC(=O)F 84.4
ΔH = 183.2 - 189.1 = -5.9 kcal/mol

COC(=O)CC(=O)F + ammonia, N -> NC(=O)CC(=O)F + methanol, CO
Broken: C-O in COC(=O)CC(=O)F 101.0, N-H in ammonia, N 107.2
Formed: C-N in NC(=O)CC(=O)F 102.3, O-H in methanol, CO 104.7
ΔH = 208.2 - 207.0 = 1.2 kcal/mol

N#CCCC(=O)F + hydrogen peroxide, OO -> O=C(F)CO + N#CCO
Broken: C-C in N#CCCC(=O)F 77.9, O-O in hydrogen peroxide, OO 50.1
Formed: C-O in O=C(F)CO 89.2, C-O in N#CCO 83.3
ΔH = 128.0 - 172.5 = -44.5 kcal/mol

NCC(=O)F + hydrogen fluoride, F -> O=C(F)CF + ammonia, N
Broken: C-N in NCC(=O)F 82.3, F-H in hydrogen fluoride, F 136.3
Formed: C-F in O=C(F)CF 103.2, N-H in ammonia, N 107.2
ΔH = 218.6 - 210.4 = 8.2 kcal/mol

NCCC(=O)F + methane, C -> CC(=O)CCN + hydrogen fluoride, F
Broken: C-F in NCCC(=O)F 120.8, C-H in methane, C 104.7
Formed: C-C in CC(=O)CCN 85.1, F-H in hydrogen fluoride, F 136.3
ΔH = 225.5 - 221.4 = 4.1 kcal/mol